A relaxed molecule, calculated positions (Å). Atoms in the order of the SMILES, hydrogens last

atom,x (Å),y (Å),z (Å)
C1,0.181,-3.540,-1.687
C2,1.015,-2.388,-1.226
O3,1.898,-2.435,-0.405
O4,0.654,-1.241,-1.839
C5,1.441,-0.107,-1.464
N6,1.239,0.271,-0.100
C7,0.280,1.148,0.268
O8,-0.390,1.776,-0.540
C9,0.106,1.276,1.772
O10,-0.636,2.424,2.138
S11,-2.223,2.386,1.939
O12,-2.771,3.225,2.926
O13,-2.594,1.018,1.825
O14,-2.372,3.106,0.579
H15,0.505,-4.445,-1.189
H16,-0.864,-3.338,-1.459
H17,0.268,-3.647,-2.766
H18,2.490,-0.338,-1.616
H19,1.107,0.699,-2.105
H20,1.695,-0.292,0.598
H21,-0.378,0.372,2.143
H22,1.077,1.391,2.250
H23,-1.726,2.679,-0.040

Bonds of each atom but hydrogen, with their lengths:
C1: C2 1.495, H15 1.083, H16 1.088, H17 1.088
C2: C1 1.495, O3 1.207, O4 1.350
O3: C2 1.207
O4: C2 1.350, C5 1.430
C5: O4 1.430, N6 1.430, H18 1.085, H19 1.083
N6: C5 1.430, C7 1.351, H20 1.006
C7: N6 1.351, O8 1.223, C9 1.519
O8: C7 1.223
C9: C7 1.519, O10 1.415, H21 1.090, H22 1.088
O10: C9 1.415, S11 1.600
S11: O10 1.600, O12 1.407, O13 1.422, O14 1.546
O12: S11 1.407
O13: S11 1.422
O14: S11 1.546, H23 0.991

Double bonds: C2=O3, C7=O8, S11=O12, S11=O13

SMILES: CC(=O)OCNC(=O)COS(=O)(=O)O